**Torsional profiles (calculated, isolated molecules, the rest relaxed at each angle, atoms numbered as in the SMILES, hydrogens last, ±0.004 eV)**

**N#CCc1ccc([SiH3])s1**

C2-C3-C4-C5 angle (degrees),torsional energy (eV)
0,0.000
60,0.043
120,0.033
180,0.056
240,0.033
300,0.043

**N/N=C/c1ccco1**

N2-C3-C4-C5 angle (degrees),torsional energy (eV)
0,0.000
60,0.136
120,0.201
180,0.027
240,0.201
300,0.136

**[C-]#[N+]CS**

N2-C3-S4-H7 angle (degrees),torsional energy (eV)
0,0.109
60,0.002
120,0.076
180,0.080
240,0.076
300,0.002

**Cl/C=C/c1ccccc1**

C2-C3-C4-C5 angle (degrees),torsional energy (eV)
0,0.000
60,0.073
120,0.072
180,0.000
240,0.072
300,0.073

**CC(=O)Cc1ccccc1**

C1-C2-C4-C5 angle (degrees),torsional energy (eV)
0,0.045
60,0.005
120,0.054
180,0.054
240,0.054
300,0.005